# Computed conformers (gas phase, atoms numbered as in the SMILES, hydrogens last, machine-learned potential, ±0.4 kJ/mol)

## NCCc1cccc2c1CCC2

conformer	shape	energy above the lowest (kJ/mol)
1	H13-N1-C2-C3 -63°; N1-C2-C3-C4 64°; C2-C3-C4-C5 -99°	0.0
2	H13-N1-C2-C3 59°; N1-C2-C3-C4 -179°; C2-C3-C4-C5 -91°	3.0
3	H13-N1-C2-C3 178°; N1-C2-C3-C4 -177°; C2-C3-C4-C5 -91°	3.2
4	H13-N1-C2-C3 -69°; N1-C2-C3-C4 -68°; C2-C3-C4-C5 -84°	6.4
5	H13-N1-C2-C3 -180°; N1-C2-C3-C4 177°; C2-C3-C4-C5 3°	8.3

## CS(=O)(=O)[C@H]1CC[C@H](Nc2nnns2)O1

conformer	shape	energy above the lowest (kJ/mol)
1	C1-S2-C5-C6 -176°; C7-C8-N9-C10 171°; C8-N9-C10-N11 164°	0.0
2	C1-S2-C5-C6 -175°; C7-C8-N9-C10 -64°; C8-N9-C10-N11 -168°	4.2
3	C1-S2-C5-C6 -177°; C7-C8-N9-C10 -66°; C8-N9-C10-N11 -175°	6.5
4	C1-S2-C5-C6 -177°; C7-C8-N9-C10 -66°; C8-N9-C10-N11 -178°	6.7

## CS(=O)(=O)[C@H]1CC[C@@H](Nc2nnns2)O1

conformer	shape	energy above the lowest (kJ/mol)
1	C1-S2-C5-C6 -175°; C7-C8-N9-C10 -166°; C8-N9-C10-N11 18°; hydrogen bond N9-H···O4 2.09 Å	0.0
2	C1-S2-C5-C6 -169°; C7-C8-N9-C10 -174°; C8-N9-C10-N11 -159°; hydrogen bond N9-H···O4 2.14 Å	1.7
3	C1-S2-C5-C6 -170°; C7-C8-N9-C10 -169°; C8-N9-C10-N11 24°; hydrogen bond N9-H···O4 2.05 Å	1.9
4	C1-S2-C5-C6 -177°; C7-C8-N9-C10 -77°; C8-N9-C10-N11 -5°; hydrogen bond N9-H···O3 1.97 Å	2.6
5	C1-S2-C5-C6 -174°; C7-C8-N9-C10 -82°; C8-N9-C10-N11 172°; hydrogen bond N9-H···O4 2.02 Å	13.0